# Calculated electron affinities of radicals (isolated molecules, 298.15 K, from a machine-learned potential, ±0.5 kcal/mol)

radical	anion	electron affinity (kcal/mol)
c1noc2c1C[N]CC2	c1noc2c1C[N-]CC2	30.9
c1nsc2c1CC[N]C2	c1nsc2c1CC[N-]C2	31.2
c1nsc2c1C[N]CN2	c1nsc2c1C[N-]CN2	37.3
c1nsc2c1CNC[N]2	c1nsc2c1CNC[N-]2	47.0
c1nsc2c1[N]CC2	c1nsc2c1[N-]CC2	32.3